Reaction energies, computed (gas phase, 298.15 K, ±0.4 to 1 kcal/mol)

reaction	type	ΔH (kcal/mol)
C#CCC1C=C1 + hydrogen, [H][H] → propargylcyclopropane, C#CCC1CC1	hydrogenation of the C=C bond	-54.3
C#CCC1C=C1 + bromine, BrBr → C#CCC1C(Br)C1Br	addition of bromine to the C=C bond	-48.4
CSCC(C)(C)C + methane, C → isobutane, CC(C)C + CCSC	exchange of groups with methane	4.9
CSCC(C)(C)C + chlorine, ClCl → CSCC(C)(C)CCl + hydrogen chloride, Cl	chlorination of a saturated carbon	-29.5
CP(CC(C)(C)C)c1cccc2ncncc12 + nitric acid, O[N+](=O)[O-] → CP(CC(C)(C)C)c1ccc([N+](=O)[O-])c2ncncc12 + water, O	nitration of the aromatic ring with nitric acid	-22.6
CP(CC(C)(C)C)c1cccc2ncncc12 + chlorine, ClCl → CC(C)(C)CP(CCl)c1cccc2ncncc12 + hydrogen chloride, Cl	chlorination of a saturated carbon	-26.1
NCC(O)O + chlorine, ClCl → NC(Cl)C(O)O + hydrogen chloride, Cl	chlorination of a saturated carbon	-33.3
NCC(O)O → glycine, NCC(=O)O + hydrogen, [H][H]	loss of hydrogen from the alcohol	4.6
C=CC1CCN(C(=O)OC)C1 + hydrogen, [H][H] → CCC1CCN(C(=O)OC)C1	hydrogenation of the C=C bond	-30.2
C=CC1CCN(C(=O)OC)C1 + water, O → COC(=O)N1CCC(C(C)O)C1	addition of water to the C=C bond	-12.3
C=CCC(C=C)OCC=C[N+](=O)[O-] + bromine, BrBr → C=CCC(C=C)OCC(Br)C(Br)[N+](=O)[O-]	addition of bromine to the C=C bond	-21.6
C=CCC(C=C)OCC=C[N+](=O)[O-] + 3 hydrogen, [H][H] → C=CCC(C=C)OCC=CN + 2 water, O	reduction of the nitro group with hydrogen	-110.8
N#CCS(=O)(=O)NCCN + methane, C → acetonitrile, CC#N + CS(=O)(=O)NCCN	exchange of groups with methane	-2.8
N#CCS(=O)(=O)NCCN + chlorine, ClCl → N#CCS(=O)(=O)NC(Cl)CN + hydrogen chloride, Cl	chlorination of a saturated carbon	-33.0
CN(C)C1CCN1 + chlorine, ClCl → CN(C)C1CC(Cl)N1 + hydrogen chloride, Cl	chlorination of a saturated carbon	-35.0
CN(C)C1CCN1 + chlorine, ClCl → CN(CCl)C1CCN1 + hydrogen chloride, Cl	chlorination of a saturated carbon	-35.3
O=P(O)(O)C1CCCCC1 + chlorine, ClCl → O=P(O)(O)C1CCCCC1Cl + hydrogen chloride, Cl	chlorination of a saturated carbon	-30.9
O=P(O)(O)C1CCCCC1 + chlorine, ClCl → O=P(O)(O)C1CCCC(Cl)C1 + hydrogen chloride, Cl	chlorination of a saturated carbon	-31.9
C=CC1CC1=O + methanol, CO → C=CC1CC1(O)OC	addition of methanol to the carbonyl group	-23.0
C=CC1CC1=O + water, O → CC(O)C1CC1=O	addition of water to the C=C bond	-12.7
C=CC(C=NO)NC(=C)c1cnnnc1NN + methane, C → C=CC(C)NC(=C)c1cnnnc1NN + C=NO	exchange of groups with methane	4.7
C=CC(C=NO)NC(=C)c1cnnnc1NN + water, O → C=C(NC(C=NO)C(C)O)c1cnnnc1NN	addition of water to the C=C bond	-13.9